**Calculated tautomeric equilibria (gas phase, 298.15 K, ±0.4 kcal/mol)**

tautomer A: tautomer B, ΔH (A to B) (kcal/mol), ΔG (A to B) (kcal/mol)
COC(C)(O)NC(C)=O: COC(C)(O)N=C(C)O, 11.5, 11.9
COC(C)(O)NC(C)=O: C=C(O)NC(C)(O)OC, 25.4, 26.0
COC(C)(O)OC(C)=O: C=C(O)OC(C)(O)OC, 27.3, 27.8
COC(O)(CC(=O)O)Cc1ccc([N+](=O)[O-])cc1: COC(O)(C=C(O)O)Cc1ccc([N+](=O)[O-])cc1, 21.2, 20.9